## Computed reaction enthalpies from bond strengths (gas phase, 298.15 K, bond dissociation enthalpies in kJ/mol, ±2 kJ/mol)

CCC1CCCCC1CC + hydrogen chloride (Cl) -> CCC1CCCCC1CCl + methane (C): ΔH 5 kJ/mol
  broken: C-C in CCC1CCCCC1CC 369, Cl-H in hydrogen chloride (Cl) 431
  formed: C-Cl in CCC1CCCCC1CCl 357, C-H in methane (C) 438